Enthalpies of isomers of C11H10F3NO3, computed (gas phase, 298.15 K, machine-learned potential, ±0.8 kcal/mol)

isomer	relative enthalpy (kcal/mol)
O=CC[C@H](Cc1ccc([N+](=O)[O-])cc1)C(F)(F)F	83.5
CC(=O)NCOC(=O)c1cccc(C(F)(F)F)c1	0.0